**Heats of reaction, calculated (gas phase, 298.15 K, ±0.016 to 0.03 eV)**

reaction: type; heat of reaction (eV)
O=CCCCCC=O + O = O=CCCCCC(O)O: hydration of the carbonyl group; -0.287
O=CCCCCC=O + OO = O=CCCCCC(=O)O + O: oxidation of the C(=O)-H group with hydrogen peroxide; -3.860
O=CCCCCC=O + NO = O=CCCCCC=NO + O: oxime formation; -0.544
O=CCCCCC=O + C = CCC=O + CCCC=O: exchange of groups with methane; 0.104
O=[N+]([O-])CN=CCF + [H][H] = O=[N+]([O-])CNCCF: hydrogenation of the C=N bond; -1.301
O=[N+]([O-])CN=CCF + ClCl = O=[N+]([O-])C(Cl)N=CCF + Cl: chlorination of a saturated carbon; -1.164
O=[N+]([O-])CN=CCF + C = CC=NC[N+](=O)[O-] + CF: exchange of groups with methane; 0.059
O=[N+]([O-])CN=CCF + ClCl = O=[N+]([O-])CN=CC(F)Cl + Cl: chlorination of a saturated carbon; -1.255
C=CCC(=O)CC(C)=O + O = C=CCC(=O)CC(C)(O)O: hydration of the carbonyl group; -0.367
C=CCC(=O)CC(C)=O + ClCl = C=CCC(=O)C(Cl)C(C)=O + Cl: chlorination of a saturated carbon; -1.092
C=CCC(=O)CC(C)=O + Cl = CC(=O)CC(=O)CC(C)Cl: addition of hydrogen chloride to the C=C bond; -0.783
C=CCC(=O)CC(C)=O + CN = C=CCC(CC(C)=O)=NC + O: imine formation with methylamine; -0.059
ClCCCl + ClCl = ClCC(Cl)Cl + Cl: chlorination of a saturated carbon; -1.101
ClCCCl + C = CCCl + CCl: exchange of groups with methane; 0.140
ClCCCl = C=CCl + Cl: loss of hydrogen chloride; 0.654
ClCCCl + O = OCCCl + Cl: exchange of chlorine for hydroxyl; 0.191
N#CC=CCO + Br = N#CC(Br)CCO: addition of hydrogen bromide to the C=C bond; -0.529
N#CC=CCO + C = CC=CC#N + CO: exchange of groups with methane; 0.165
N#CC=CCO + C=CC=C = N#CC1CC=CCC1CO: Diels-Alder reaction with 1,3-butadiene; -1.755
N#CC=CCO + ClCl = N#CC=CC(O)Cl + Cl: chlorination of a saturated carbon; -1.370
NCC1CC(=O)N(N)C1 + ClCl = NCC1CC(=O)N(N)C1Cl + Cl: chlorination of a saturated carbon; -1.468
NCC1CC(=O)N(N)C1 + ClCl = NC(Cl)C1CC(=O)N(N)C1 + Cl: chlorination of a saturated carbon; -1.557
NCC1CC(=O)N(N)C1 + C = CC1CC(=O)N(N)C1 + CN: exchange of groups with methane; 0.208
CSC1CCCC(O)C1 = CSC1C=CCCC1 + O: loss of water; 0.453
CSC1CCCC(O)C1 + OO = CS(=O)C1CCCC(O)C1 + O: oxidation of the sulfur atom with hydrogen peroxide; -2.342
CSC1CCCC(O)C1 + ClCl = CSC1CCCC(O)(Cl)C1 + Cl: chlorination of a saturated carbon; -1.568
CSC1CCCC(O)C1 = CSC1CC=CCC1 + O: loss of water; 0.453
CNCC1CC1 + [H][H] = CCCCNC: opening of the three-membered ring with hydrogen; -1.542
CNCC1CC1 + C = CC1CC1 + CNC: exchange of groups with methane; 0.218
CNCC1CC1 + [H][H] = CNCC(C)C: opening of the three-membered ring with hydrogen; -1.618
CNCC1CC1 + ClCl = CNC(Cl)C1CC1 + Cl: chlorination of a saturated carbon; -1.581
CC(C)CC#CCC#N + ClCl = CC(CCl)CC#CCC#N + Cl: chlorination of a saturated carbon; -1.260
CC(C)CC#CCC#N + [H][H] = CC(C)CC=CCC#N: hydrogenation of the C#C bond to C=C; -1.817
CC(C)CC#CCC#N + C = C#CCC#N + CCC(C)C: exchange of groups with methane; 0.371
CC(C)CC#CCC#N + ClCl = CC(C)(Cl)CC#CCC#N + Cl: chlorination of a saturated carbon; -1.423
CCC(F)Cl + O = CCC(O)F + Cl: exchange of chlorine for hydroxyl; -0.123
CCC(F)Cl = CC=CF + Cl: loss of hydrogen chloride; 0.698
CCC(F)Cl + ClCl = CCC(F)(Cl)Cl + Cl: chlorination of a saturated carbon; -1.208
CCC(F)Cl + ClCl = CC(Cl)C(F)Cl + Cl: chlorination of a saturated carbon; -1.225
C=Cc1cocc1Cl + C = C=C + Cc1cocc1Cl: exchange of groups with methane; 0.243
C=Cc1cocc1Cl + O = OCCc1cocc1Cl: addition of water to the C=C bond; -0.371
C=Cc1cocc1Cl + [H][H] = CCc1cocc1Cl: hydrogenation of the C=C bond; -1.271
C=Cc1cocc1Cl + Cl = CC(Cl)c1cocc1Cl: addition of hydrogen chloride to the C=C bond; -0.591
OCc1ncccc1F = O=Cc1ncccc1F + [H][H]: loss of hydrogen from the alcohol; 0.921
OCc1ncccc1F + O[N+](=O)[O-] = O=[N+]([O-])c1ccnc(CO)c1F + O: nitration of the aromatic ring with nitric acid; -0.893
OCc1ncccc1F + ClCl = OCc1ncc(Cl)cc1F + Cl: chlorination of the aromatic ring; -1.185
OCc1ncccc1F + C = CO + Cc1ncccc1F: exchange of groups with methane; 0.256